## Computed enthalpies of homolysis (isolated molecules, 298.15 K, machine-learned potential, ±3 kJ/mol)

### ON=CC1CCOCC1

bond: radicals formed; enthalpy of homolysis (kJ/mol)
N-O: hydroxyl radical, [OH] + [N]=CC1CCOCC1; 257.7
C-H: ON=C[C]1CCOCC1 + hydrogen atom, [H]; 347.2
O-H: [O]N=CC1CCOCC1 + hydrogen atom, [H]; 353.4
C-H: ON=CC1C[CH]OCC1 + hydrogen atom, [H]; 402.4
C-C: [CH]=NO + [CH]1CCOCC1; 403.0
C-H: ON=CC1[CH]COCC1 + hydrogen atom, [H]; 424.0
C-H: ON=[C]C1CCOCC1 + hydrogen atom, [H]; 435.9

### C=CC(OCC=CSC)c1ccc(C#N)cc1

C-O: C=C[CH]c1ccc(C#N)cc1 + CSC=CC[O]; 271.5
C-S: C=CC(OCC=C[S])c1ccc(C#N)cc1 + methyl radical, [CH3]; 284.1
C-O: C=CC([O])c1ccc(C#N)cc1 + [CH2]C=CSC; 293.3
C-H: C=C[C](OCC=CSC)c1ccc(C#N)cc1 + hydrogen atom, [H]; 323.7
C-H: C=CC(O[CH]C=CSC)c1ccc(C#N)cc1 + hydrogen atom, [H]; 333.4
C-C: vinyl radical, [CH]=C + CSC=CCO[CH]c1ccc(C#N)cc1; 351.0
C-S: [CH]=CCOC(C=C)c1ccc(C#N)cc1 + C[S]; 359.7
C-C: C=C[CH]OCC=CSC + N#Cc1cc[c]cc1; 360.3
C-H: [CH2]SC=CCOC(C=C)c1ccc(C#N)cc1 + hydrogen atom, [H]; 394.1
C-C: [CH2]OC(C=C)c1ccc(C#N)cc1 + [CH]=CSC; 415.5
C-H: C=CC(OCC=[C]SC)c1ccc(C#N)cc1 + hydrogen atom, [H]; 431.5
C-H: C=CC(OC[C]=CSC)c1ccc(C#N)cc1 + hydrogen atom, [H]; 457.4
C-H: C=[C]C(OCC=CSC)c1ccc(C#N)cc1 + hydrogen atom, [H]; 458.3
C-H: [CH]=CC(OCC=CSC)c1ccc(C#N)cc1 + hydrogen atom, [H]; 467.8
C-H: C=CC(OCC=CSC)c1[c]cc(C#N)cc1 + hydrogen atom, [H]; 474.9
C-H: C=CC(OCC=CSC)c1c[c]c(C#N)cc1 + hydrogen atom, [H]; 477.4
C-C: C=CC(OCC=CSC)c1cc[c]cc1 + [C]#N; 561.2

### Cc1ccc(C2C=CCCC2S(C)(=O)=O)cc1

C-S: Cc1ccc(C2C=CCCC2[S](=O)=O)cc1 + methyl radical, [CH3]; 297.2
C-S: Cc1ccc(C2[CH]CCC=C2)cc1 + C[S](=O)=O; 306.7
C-H: Cc1ccc([C]2C=CCCC2S(C)(=O)=O)cc1 + hydrogen atom, [H]; 327.0
C-H: Cc1ccc(C2C=C[CH]CC2S(C)(=O)=O)cc1 + hydrogen atom, [H]; 352.0
C-C: Cc1cc[c]cc1 + CS(=O)(=O)C1[CH]C=CCC1; 368.8
C-H: [CH2]c1ccc(C2C=CCCC2S(C)(=O)=O)cc1 + hydrogen atom, [H]; 374.6
C-H: Cc1ccc(C2C=CCC[C]2S(C)(=O)=O)cc1 + hydrogen atom, [H]; 402.4
C-H: Cc1ccc(C2C=CC[CH]C2S(C)(=O)=O)cc1 + hydrogen atom, [H]; 415.1
C-C: methyl radical, [CH3] + CS(=O)(=O)C1CCC=CC1c1cc[c]cc1; 433.5
C-H: [CH2]S(=O)(=O)C1CCC=CC1c1ccc(C)cc1 + hydrogen atom, [H]; 436.3
C-H: Cc1ccc(C2C=[C]CCC2S(C)(=O)=O)cc1 + hydrogen atom, [H]; 459.8
C-H: Cc1ccc(C2[C]=CCCC2S(C)(=O)=O)cc1 + hydrogen atom, [H]; 462.1
C-H: Cc1[c]cc(C2C=CCCC2S(C)(=O)=O)cc1 + hydrogen atom, [H]; 470.3
C-H: Cc1c[c]c(C2C=CCCC2S(C)(=O)=O)cc1 + hydrogen atom, [H]; 470.7